# Computed enthalpies of homolysis (gas phase, 298.15 K, some bonds left out, ±0.5 kcal/mol)

## ONc1ncccn1

{"bond": "C-H", "radicals_formed": "ONc1nc[c]cn1 + [H] (hydrogen atom)", "enthalpy_of_homolysis_kcal_per_mol": 116.2}
{"bond": "C-H", "radicals_formed": "ONc1n[c]ccn1 + [H] (hydrogen atom)", "enthalpy_of_homolysis_kcal_per_mol": 107.0}
{"bond": "C-N", "radicals_formed": "[NH]O + [c]1ncccn1", "enthalpy_of_homolysis_kcal_per_mol": 88.5}
{"bond": "N-H", "radicals_formed": "O[N]c1ncccn1 + [H] (hydrogen atom)", "enthalpy_of_homolysis_kcal_per_mol": 80.4}
{"bond": "O-H", "radicals_formed": "[O]Nc1ncccn1 + [H] (hydrogen atom)", "enthalpy_of_homolysis_kcal_per_mol": 76.7}
{"bond": "N-O", "radicals_formed": "[OH] (hydroxyl radical) + [NH]c1ncccn1", "enthalpy_of_homolysis_kcal_per_mol": 60.1}

## N#Cc1ccncc1S

{"bond": "C-C", "radicals_formed": "[C]#N + Sc1[c]ccnc1", "enthalpy_of_homolysis_kcal_per_mol": 131.8}
{"bond": "C-H", "radicals_formed": "N#Cc1[c]cncc1S + [H] (hydrogen atom)", "enthalpy_of_homolysis_kcal_per_mol": 114.7}
{"bond": "C-H", "radicals_formed": "N#Cc1c[c]ncc1S + [H] (hydrogen atom)", "enthalpy_of_homolysis_kcal_per_mol": 109.1}
{"bond": "C-H", "radicals_formed": "N#Cc1ccn[c]c1S + [H] (hydrogen atom)", "enthalpy_of_homolysis_kcal_per_mol": 107.8}
{"bond": "C-S", "radicals_formed": "N#Cc1[c]cncc1 + [SH] (sulfanyl radical)", "enthalpy_of_homolysis_kcal_per_mol": 90.1}
{"bond": "S-H", "radicals_formed": "N#Cc1ccncc1[S] + [H] (hydrogen atom)", "enthalpy_of_homolysis_kcal_per_mol": 83.3}

## O=CCCc1ccco1

{"bond": "C-H", "radicals_formed": "O=CCCc1[c]cco1 + [H] (hydrogen atom)", "enthalpy_of_homolysis_kcal_per_mol": 120.0}
{"bond": "C-H", "radicals_formed": "O=CCCc1c[c]co1 + [H] (hydrogen atom)", "enthalpy_of_homolysis_kcal_per_mol": 119.8}
{"bond": "C-H", "radicals_formed": "O=CCCc1cc[c]o1 + [H] (hydrogen atom)", "enthalpy_of_homolysis_kcal_per_mol": 119.8}
{"bond": "C-C", "radicals_formed": "[CH2]CC=O + [c]1ccco1", "enthalpy_of_homolysis_kcal_per_mol": 112.1}
{"bond": "C-H", "radicals_formed": "O=C[CH]Cc1ccco1 + [H] (hydrogen atom)", "enthalpy_of_homolysis_kcal_per_mol": 91.6}
{"bond": "C-H", "radicals_formed": "O=[C]CCc1ccco1 + [H] (hydrogen atom)", "enthalpy_of_homolysis_kcal_per_mol": 89.4}
{"bond": "C-H", "radicals_formed": "O=CC[CH]c1ccco1 + [H] (hydrogen atom)", "enthalpy_of_homolysis_kcal_per_mol": 85.0}
{"bond": "C-C", "radicals_formed": "[CH]=O (formyl radical) + [CH2]Cc1ccco1", "enthalpy_of_homolysis_kcal_per_mol": 84.7}
{"bond": "C-C", "radicals_formed": "[CH2]C=O + [CH2]c1ccco1", "enthalpy_of_homolysis_kcal_per_mol": 68.0}

## CC1(C=NO)CCOC1

{"bond": "C-H", "radicals_formed": "CC1([C]=NO)CCOC1 + [H] (hydrogen atom)", "enthalpy_of_homolysis_kcal_per_mol": 104.1}
{"bond": "C-H", "radicals_formed": "[CH2]C1(C=NO)CCOC1 + [H] (hydrogen atom)", "enthalpy_of_homolysis_kcal_per_mol": 102.3}
{"bond": "C-H", "radicals_formed": "CC1(C=NO)[CH]COC1 + [H] (hydrogen atom)", "enthalpy_of_homolysis_kcal_per_mol": 98.5}
{"bond": "C-H", "radicals_formed": "CC1(C=NO)C[CH]OC1 + [H] (hydrogen atom)", "enthalpy_of_homolysis_kcal_per_mol": 93.7}
{"bond": "C-H", "radicals_formed": "CC1(C=NO)[CH]OCC1 + [H] (hydrogen atom)", "enthalpy_of_homolysis_kcal_per_mol": 93.5}
{"bond": "C-C", "radicals_formed": "C[C]1CCOC1 + [CH]=NO", "enthalpy_of_homolysis_kcal_per_mol": 93.5}
{"bond": "O-H", "radicals_formed": "CC1(C=N[O])CCOC1 + [H] (hydrogen atom)", "enthalpy_of_homolysis_kcal_per_mol": 83.7}
{"bond": "C-C", "radicals_formed": "[CH3] (methyl radical) + ON=C[C]1CCOC1", "enthalpy_of_homolysis_kcal_per_mol": 72.9}
{"bond": "N-O", "radicals_formed": "CC1(C=[N])CCOC1 + [OH] (hydroxyl radical)", "enthalpy_of_homolysis_kcal_per_mol": 61.4}

## Nc1cocc1N

{"bond": "C-H", "radicals_formed": "Nc1[c]occ1N + [H] (hydrogen atom)", "enthalpy_of_homolysis_kcal_per_mol": 119.8}
{"bond": "C-N", "radicals_formed": "[NH2] (amino radical) + Nc1[c]coc1", "enthalpy_of_homolysis_kcal_per_mol": 108.0}
{"bond": "N-H", "radicals_formed": "[NH]c1cocc1N + [H] (hydrogen atom)", "enthalpy_of_homolysis_kcal_per_mol": 85.1}

## O=C1OC(F)CC1O

{"bond": "C-F", "radicals_formed": "O=C1O[CH]CC1O + [F] (fluorine atom)", "enthalpy_of_homolysis_kcal_per_mol": 117.6}
{"bond": "O-H", "radicals_formed": "[O]C1CC(F)OC1=O + [H] (hydrogen atom)", "enthalpy_of_homolysis_kcal_per_mol": 109.4}
{"bond": "C-H", "radicals_formed": "O=C1OC(F)[CH]C1O + [H] (hydrogen atom)", "enthalpy_of_homolysis_kcal_per_mol": 103.8}
{"bond": "C-H", "radicals_formed": "O=C1O[C](F)CC1O + [H] (hydrogen atom)", "enthalpy_of_homolysis_kcal_per_mol": 102.3}
{"bond": "C-O", "radicals_formed": "O=C1[CH]CC(F)O1 + [OH] (hydroxyl radical)", "enthalpy_of_homolysis_kcal_per_mol": 89.4}
{"bond": "C-H", "radicals_formed": "O=C1OC(F)C[C]1O + [H] (hydrogen atom)", "enthalpy_of_homolysis_kcal_per_mol": 85.0}

## NCOCC1CC1

{"bond": "C-H", "radicals_formed": "NCOCC1[CH]C1 + [H] (hydrogen atom)", "enthalpy_of_homolysis_kcal_per_mol": 108.9}
{"bond": "C-H", "radicals_formed": "NCOC[C]1CC1 + [H] (hydrogen atom)", "enthalpy_of_homolysis_kcal_per_mol": 107.0}
{"bond": "N-H", "radicals_formed": "[NH]COCC1CC1 + [H] (hydrogen atom)", "enthalpy_of_homolysis_kcal_per_mol": 102.7}
{"bond": "C-H", "radicals_formed": "N[CH]OCC1CC1 + [H] (hydrogen atom)", "enthalpy_of_homolysis_kcal_per_mol": 95.5}
{"bond": "C-C", "radicals_formed": "[CH2]OCN + [CH]1CC1", "enthalpy_of_homolysis_kcal_per_mol": 95.0}
{"bond": "C-H", "radicals_formed": "NCO[CH]C1CC1 + [H] (hydrogen atom)", "enthalpy_of_homolysis_kcal_per_mol": 93.3}
{"bond": "C-N", "radicals_formed": "[NH2] (amino radical) + [CH2]OCC1CC1", "enthalpy_of_homolysis_kcal_per_mol": 87.7}
{"bond": "C-O", "radicals_formed": "[CH2]N + [O]CC1CC1", "enthalpy_of_homolysis_kcal_per_mol": 83.1}
{"bond": "C-O", "radicals_formed": "NC[O] + [CH2]C1CC1", "enthalpy_of_homolysis_kcal_per_mol": 82.4}

## CC=CC(=O)OO

{"bond": "C-H", "radicals_formed": "CC=[C]C(=O)OO + [H] (hydrogen atom)", "enthalpy_of_homolysis_kcal_per_mol": 113.8}
{"bond": "C-H", "radicals_formed": "C[C]=CC(=O)OO + [H] (hydrogen atom)", "enthalpy_of_homolysis_kcal_per_mol": 109.0}
{"bond": "C-C", "radicals_formed": "[CH3] (methyl radical) + [CH]=CC(=O)OO", "enthalpy_of_homolysis_kcal_per_mol": 105.3}
{"bond": "O-H", "radicals_formed": "CC=CC(=O)O[O] + [H] (hydrogen atom)", "enthalpy_of_homolysis_kcal_per_mol": 97.3}
{"bond": "C-H", "radicals_formed": "[CH2]C=CC(=O)OO + [H] (hydrogen atom)", "enthalpy_of_homolysis_kcal_per_mol": 86.2}
{"bond": "C-O", "radicals_formed": "CC=C[C]=O + [O]O", "enthalpy_of_homolysis_kcal_per_mol": 82.0}
{"bond": "O-O", "radicals_formed": "CC=CC([O])=O + [OH] (hydroxyl radical)", "enthalpy_of_homolysis_kcal_per_mol": 46.1}